**Tautomers (calculated, isolated molecules, 298.15 K, from a machine-learned potential, ±2 kJ/mol)**

tautomer A,tautomer B,ΔH (A to B) (kJ/mol),ΔG (A to B) (kJ/mol),B at equilibrium (%)
C=Cc1c[nH]c([N+](=O)[O-])n1,C=Cc1cnc([N+](=O)[O-])[nH]1,1,0,48
C=Cc1c[nH]c([N+](=O)[O-])n1,CC=C1C=NC([N+](=O)[O-])=N1,60,58,<1
CC(=O)CC(O)C(C)O,C=C(O)CC(O)C(C)O,49,53,<1
CC(=O)CC(O)C(C)O,CC(O)=CC(O)C(C)O,46,47,<1
COC(=O)CC(C)OP(=O)(O)O,COC(O)=CC(C)OP(=O)(O)O,116,116,<1
CC(=O)Oc1cncc(C(F)(F)F)c1,C=C(O)Oc1cncc(C(F)(F)F)c1,104,105,<1
CS(=O)(=O)c1cccc(O)c1S,CS(=O)(=O)C1=CC=CC(=O)C1S,93,89,<1
CS(=O)(=O)c1cccc(O)c1S,CS(=O)(=O)C1=CC=CC(O)C1=S,136,135,<1
C#CN1CCOC([N+](=O)[O-])C1,C#CN1CCOC(=[N+]([O-])O)C1,66,63,<1
O=c1cc(-c2ccc([N+](=O)[O-])cc2)cc[nH]1,O=[N+]([O-])c1ccc(-c2ccnc(O)c2)cc1,-4,-3,80